Geometry and vibrations of CN(C)CC#Cc1cccs1, C9H11NS (computed, isolated molecules, Å, at the energy minimum)

22
CN(C)CC#Cc1cccs1 C9H11NS
C 1.3066 -2.4731 -1.2453
N -1.4988 2.3293 0.3245
C 0.9095 -0.1509 -0.3770
H -3.4425 1.6047 0.1709
H -1.0133 0.9686 1.8938
H -2.5753 1.7367 -1.3625
H -0.3674 2.6204 -1.3915
H -2.3209 2.1231 2.2244
C -1.3577 1.9994 1.7323
C -2.4772 1.4646 -0.3124
H 0.6631 -2.3867 -2.1065
C 1.4883 -1.4426 -0.3542
H -2.2069 0.4012 -0.2514
C -0.2171 2.2854 -0.3647
H 2.0414 -4.5451 -1.4748
C 2.7792 -3.4639 0.2412
H 3.4277 -4.1755 0.7232
C 0.4311 0.9610 -0.3846
H 0.4541 2.9987 0.1149
C 2.0480 -3.6310 -0.9023
S 2.5728 -1.9038 0.9062
H -0.6446 2.6797 2.1960

Vibrational wavenumbers, cm⁻¹: 10, 49, 54, 110, 138, 252, 260, 292, 305, 377, 404, 416, 417, 473, 516, 580, 612, 682, 710, 760, 839, 847, 868, 918, 922, 974, 1063, 1070, 1071, 1099, 1123, 1192, 1194, 1215, 1267, 1310, 1358, 1359, 1387, 1442, 1465, 1467, 1478, 1489, 1503, 1509, 1523, 1561, 2279, 2966, 2970, 3049, 3077, 3078, 3094, 3122, 3124, 3219, 3233, 3254
Zero-point energy: 469 kJ/mol
Entropy at 298.15 K (vibrations below 60 cm^-1 counted as 60): 446.0 J/(mol K)
Rotational constants (GHz): 2.445, 0.397, 0.374